Calculated effects of one substituent (gas phase, 298.15 K, ±0.5 kcal/mol)

Bond dissociation enthalpy:

substituent     molecule          product                   bond dissociation enthalpy (kcal/mol)
carboxymethyl   COCC1=CC1CC(=O)O  COCC1=[C]C1CC(=O)O + [H]  108.6
difluoromethyl  COCC1=CC1C(F)F    COCC1=[C]C1C(F)F + [H]    111.0
amino           COCC1=CC1N        COCC1=[C]C1N + [H]        102.0
isopropyl       COCC1=CC1C(C)C    COCC1=[C]C1C(C)C + [H]    106.5
2-furyl         COCC1=CC1c1ccco1  COCC1=[C]C1c1ccco1 + [H]  105.7
H               COCC1=CC1         COCC1=[C]C1 + [H]         108.6

substituent     molecule             product                       bond dissociation enthalpy (kcal/mol)
H               CSSCP(C)C            [CH3] + CP(C)CS[S]            58.5
cyano           CP(C)CSSCC#N         CP(C)CS[S] + [CH2]C#N         50.1
tert-butyl      CP(C)CSSCC(C)(C)C    CP(C)CS[S] + [CH2]C(C)(C)C    59.1
cyclopropyl     CP(C)CSSCC1CC1       CP(C)CS[S] + [CH2]C1CC1       56.4
methylsulfonyl  CP(C)CSSCS(C)(=O)=O  CP(C)CS[S] + [CH2]S(C)(=O)=O  61.8
silyl           CP(C)CSSC[SiH3]      CP(C)CS[S] + [CH2][SiH3]      56.8

Oxime formation with NO:

substituent                molecule                            product                                  reaction enthalpy (kcal/mol)
phenoxy                    O=C(O)CC(=O)C(O)Oc1ccccc1           O=C(O)CC(=NO)C(O)Oc1ccccc1 + O           -12.8
chloro                     O=C(O)CC(=O)C(O)Cl                  O=C(O)CC(=NO)C(O)Cl + O                  -12.0
H                          O=C(O)CC(=O)CO                      O=C(O)CC(CO)=NO + O                      -11.9
4-(trifluoromethyl)phenyl  O=C(O)CC(=O)C(O)c1ccc(C(F)(F)F)cc1  O=C(O)CC(=NO)C(O)c1ccc(C(F)(F)F)cc1 + O  -12.5
carboxymethyl              O=C(O)CC(=O)C(O)CC(=O)O             O=C(O)CC(=NO)C(O)CC(=O)O + O             -10.7
difluoromethyl             O=C(O)CC(=O)C(O)C(F)F               O=C(O)CC(=NO)C(O)C(F)F + O               -10.4